Tautomers, calculated (gas phase, 298.15 K, from a machine-learned potential, ±1.9 kJ/mol)

tautomer A: tautomer B, ΔH (A to B) (kJ/mol), ΔG (A to B) (kJ/mol), B at equilibrium (%)
CC(=O)CC(O)C(=O)CO: CC(=O)C=C(O)C(O)CO, 4.1, 4.8, 13
CC(=O)CC(O)C(=O)CO: CC(=O)CC(O)C(O)=CO, 38.4, 40.6, <1
CC(=O)CC(O)C(=O)CO: CC(O)=CC(O)C(O)=CO, 75.1, 77.0, <1
CC(=O)CC(O)C(=O)CO: CC(=O)CC(=O)C(O)CO, 3.5, 5.7, 9